Bond dissociation enthalpies (calculated, isolated molecules, 298.15 K, some bonds left out, ±0.6 kcal/mol)

C=CC=C=CCNC(C)=O:

bond: radicals formed | bond dissociation enthalpy (kcal/mol)
C-H: [CH]=CC=C=CCNC(C)=O + hydrogen atom, [H] | 112.6
N-H: C=CC=C=CC[N]C(C)=O + hydrogen atom, [H] | 108.2
C-H: C=[C]C=C=CCNC(C)=O + hydrogen atom, [H] | 104.6
C-H: [CH2]C(=O)NCC=C=CC=C + hydrogen atom, [H] | 98.4
C-N: C=CC=C=CC[NH] + acetyl radical, C[C]=O | 97.2
C-C: vinyl radical, [CH]=C + [CH]=C=CCNC(C)=O | 94.1
C-C: C=CC=C=CCN[C]=O + methyl radical, [CH3] | 88.5
C-H: C=C[C]=C=CCNC(C)=O + hydrogen atom, [H] | 85.8
C-H: C=CC=C=[C]CNC(C)=O + hydrogen atom, [H] | 83.4
C-N: [CH2]C=C=CC=C + CC([NH])=O | 82.9
C-H: C=CC=C=C[CH]NC(C)=O + hydrogen atom, [H] | 82.1
C-C: [CH]=C=CC=C + [CH2]NC(C)=O | 66.2

C=CC=C=CCc1ccc([N+](=O)[O-])cc1:

C-H: C=CC=C=CCc1c[c]c([N+](=O)[O-])cc1 + hydrogen atom, [H] | 115.4
C-H: C=CC=C=CCc1[c]cc([N+](=O)[O-])cc1 + hydrogen atom, [H] | 113.5
C-H: [CH]=CC=C=CCc1ccc([N+](=O)[O-])cc1 + hydrogen atom, [H] | 112.0
C-H: C=[C]C=C=CCc1ccc([N+](=O)[O-])cc1 + hydrogen atom, [H] | 104.0
C-C: vinyl radical, [CH]=C + [CH]=C=CCc1ccc([N+](=O)[O-])cc1 | 94.6
C-C: [CH2]C=C=CC=C + O=[N+]([O-])c1cc[c]cc1 | 91.7
C-H: C=C[C]=C=CCc1ccc([N+](=O)[O-])cc1 + hydrogen atom, [H] | 86.6
C-H: C=CC=C=[C]Cc1ccc([N+](=O)[O-])cc1 + hydrogen atom, [H] | 82.3
C-H: C=CC=C=C[CH]c1ccc([N+](=O)[O-])cc1 + hydrogen atom, [H] | 80.5
C-C: [CH]=C=CC=C + [CH2]c1ccc([N+](=O)[O-])cc1 | 60.6